## Computed heats of reaction (gas phase, 298.15 K, from a machine-learned potential, ±0.8 kcal/mol)

reaction,reaction enthalpy (kcal/mol),ΔG (kcal/mol)
CC(C)c1ccnc(F)n1 + chlorine (ClCl) = CC(C)(Cl)c1ccnc(F)n1 + hydrogen chloride (Cl),-30.6,-29.4
CC(C)c1ccnc(F)n1 + nitric acid (O[N+](=O)[O-]) = CC(C)c1nc(F)ncc1[N+](=O)[O-] + water (O),-23.2,-21.7
CC(C)c1ccnc(F)n1 + chlorine (ClCl) = CC(CCl)c1ccnc(F)n1 + hydrogen chloride (Cl),-28.6,-28.0
CC(C)c1ccnc(F)n1 + nitric acid (O[N+](=O)[O-]) = CC(C)c1cc([N+](=O)[O-])nc(F)n1 + water (O),-25.4,-24.0
CC(C)c1ccnc(F)n1 + methane (C) = ethane (CC) + CCc1ccnc(F)n1,4.3,3.2
CC(C)c1ccnc(F)n1 + chlorine (ClCl) = CC(C)c1nc(F)ncc1Cl + hydrogen chloride (Cl),-26.5,-25.9
CC(C)c1ccnc(F)n1 + chlorine (ClCl) = CC(C)c1cc(Cl)nc(F)n1 + hydrogen chloride (Cl),-30.2,-29.6
CC(C)c1ccnc(N)n1 + nitric acid (O[N+](=O)[O-]) = CC(C)c1nc(N)ncc1[N+](=O)[O-] + water (O),-26.5,-25.2
CC(C)c1ccnc(N)n1 + chlorine (ClCl) = CC(CCl)c1ccnc(N)n1 + hydrogen chloride (Cl),-29.0,-28.3
CC(C)c1ccnc(N)n1 + chlorine (ClCl) = CC(C)c1nc(N)ncc1Cl + hydrogen chloride (Cl),-27.3,-26.7
CC(C)c1ccnc(N)n1 + chlorine (ClCl) = CC(C)(Cl)c1ccnc(N)n1 + hydrogen chloride (Cl),-31.0,-29.9
CC(C)c1ccnc(N)n1 + nitric acid (O[N+](=O)[O-]) = CC(C)c1cc([N+](=O)[O-])nc(N)n1 + water (O),-28.3,-27.0
CC(C)c1ccnc(N)n1 + chlorine (ClCl) = CC(C)c1cc(Cl)nc(N)n1 + hydrogen chloride (Cl),-31.6,-31.1
CC(C)c1ccnc(O)n1 + methane (C) = ethane (CC) + CCc1ccnc(O)n1,4.3,3.1
CC(C)c1ccnc(O)n1 + chlorine (ClCl) = CC(C)(Cl)c1ccnc(O)n1 + hydrogen chloride (Cl),-31.0,-29.8
CC(C)c1ccnc(O)n1 + chlorine (ClCl) = CC(CCl)c1ccnc(O)n1 + hydrogen chloride (Cl),-28.9,-28.2
CC(C)c1ccnc(O)n1 + chlorine (ClCl) = CC(C)c1cc(Cl)nc(O)n1 + hydrogen chloride (Cl),-30.8,-30.2
CC(C)c1ccnc(O)n1 + chlorine (ClCl) = CC(C)c1nc(O)ncc1Cl + hydrogen chloride (Cl),-26.8,-26.2
CC(C)c1ccnc(O)n1 + nitric acid (O[N+](=O)[O-]) = CC(C)c1nc(O)ncc1[N+](=O)[O-] + water (O),-24.7,-23.1
CC(C)c1ccnc(O)n1 + nitric acid (O[N+](=O)[O-]) = CC(C)c1cc([N+](=O)[O-])nc(O)n1 + water (O),-26.9,-25.5
CC(C)c1ccnc(S(C)(=O)=O)n1 + chlorine (ClCl) = CC(CCl)c1ccnc(S(C)(=O)=O)n1 + hydrogen chloride (Cl),-28.7,-27.9
CC(C)c1ccnc(S(C)(=O)=O)n1 + nitric acid (O[N+](=O)[O-]) = CC(C)c1nc(S(C)(=O)=O)ncc1[N+](=O)[O-] + water (O),-22.4,-20.9
CC(C)c1ccnc(S(C)(=O)=O)n1 + nitric acid (O[N+](=O)[O-]) = CC(C)c1cc([N+](=O)[O-])nc(S(C)(=O)=O)n1 + water (O),-25.6,-24.2
CC(C)c1ccnc(S(C)(=O)=O)n1 + chlorine (ClCl) = CC(C)c1cc(Cl)nc(S(C)(=O)=O)n1 + hydrogen chloride (Cl),-30.1,-29.5
CC(C)c1ccnc(S(C)(=O)=O)n1 + chlorine (ClCl) = CC(C)c1nc(S(C)(=O)=O)ncc1Cl + hydrogen chloride (Cl),-26.8,-26.2
CC(C)c1ccnc(S(C)(=O)=O)n1 + methane (C) = ethane (CC) + CCc1ccnc(S(C)(=O)=O)n1,4.6,3.4
CC(C)c1ccnc(S(C)(=O)=O)n1 + chlorine (ClCl) = CC(C)c1ccnc(S(=O)(=O)CCl)n1 + hydrogen chloride (Cl),-22.6,-21.8
CC(C)c1ccnc(S)n1 + nitric acid (O[N+](=O)[O-]) = CC(C)c1nc(S)ncc1[N+](=O)[O-] + water (O),-24.4,-22.9
CC(C)c1ccnc(S)n1 + chlorine (ClCl) = CC(C)c1nc(S)ncc1Cl + hydrogen chloride (Cl),-27.1,-26.5
CC(C)c1ccnc(S)n1 + nitric acid (O[N+](=O)[O-]) = CC(C)c1cc([N+](=O)[O-])nc(S)n1 + water (O),-26.9,-25.5
CC(C)c1ccnc(S)n1 + chlorine (ClCl) = CC(C)(Cl)c1ccnc(S)n1 + hydrogen chloride (Cl),-30.9,-29.7
CC(C)c1ccnc(S)n1 + methane (C) = ethane (CC) + CCc1ccnc(S)n1,4.4,3.2
CC(C)c1ccnc(S)n1 + chlorine (ClCl) = CC(CCl)c1ccnc(S)n1 + hydrogen chloride (Cl),-28.8,-28.1
CC(C)c1ccnc(S)n1 + chlorine (ClCl) = CC(C)c1cc(Cl)nc(S)n1 + hydrogen chloride (Cl),-30.9,-30.3
CC(C)c1nccc(C(N)=O)n1 + nitric acid (O[N+](=O)[O-]) = CC(C)c1nc(C(N)=O)cc([N+](=O)[O-])n1 + water (O),-26.2,-24.8
CC(C)c1nccc(C(N)=O)n1 + chlorine (ClCl) = CC(C)c1ncc(Cl)c(C(N)=O)n1 + hydrogen chloride (Cl),-22.4,-21.9
CC(C)c1nccc(C(N)=O)n1 + chlorine (ClCl) = CC(CCl)c1nccc(C(N)=O)n1 + hydrogen chloride (Cl),-28.8,-28.0
CC(C)c1nccc(C(N)=O)n1 + chlorine (ClCl) = CC(C)(Cl)c1nccc(C(N)=O)n1 + hydrogen chloride (Cl),-29.9,-28.7
CC(C)c1nccc(C(N)=O)n1 + chlorine (ClCl) = CC(C)c1nc(Cl)cc(C(N)=O)n1 + hydrogen chloride (Cl),-30.7,-30.2
CC(C)c1nccc(C(N)=O)n1 + water (O) = CC(C)c1nccc(C(=O)O)n1 + ammonia (N),4.2,4.5
CC(C)c1nccc(C(N)=O)n1 + nitric acid (O[N+](=O)[O-]) = CC(C)c1ncc([N+](=O)[O-])c(C(N)=O)n1 + water (O),-18.7,-17.4
CC(C)c1nccc(Cc2ccccc2)n1 + methane (C) = ethane (CC) + CCc1nccc(Cc2ccccc2)n1,4.2,3.0
CC(C)c1nccc(Cc2ccccc2)n1 + chlorine (ClCl) = CC(C)c1nccc(Cc2ccccc2Cl)n1 + hydrogen chloride (Cl),-29.9,-28.9
CC(C)c1nccc(Cc2ccccc2)n1 + chlorine (ClCl) = CC(C)c1nccc(Cc2cccc(Cl)c2)n1 + hydrogen chloride (Cl),-29.3,-28.4
CC(C)c1nccc(Cc2ccccc2)n1 + nitric acid (O[N+](=O)[O-]) = CC(C)c1nc(Cc2ccccc2)cc([N+](=O)[O-])n1 + water (O),-27.6,-25.9
CC(C)c1nccc(Cc2ccccc2)n1 + chlorine (ClCl) = CC(CCl)c1nccc(Cc2ccccc2)n1 + hydrogen chloride (Cl),-29.4,-28.4
CC(C)c1nccc(Cc2ccccc2)n1 + nitric acid (O[N+](=O)[O-]) = CC(C)c1nccc(Cc2ccccc2[N+](=O)[O-])n1 + water (O),-29.1,-26.8
CC(C)c1nccc(Cc2ccccc2)n1 + chlorine (ClCl) = CC(C)(Cl)c1nccc(Cc2ccccc2)n1 + hydrogen chloride (Cl),-30.1,-28.8
CC(C)c1nccc(Cl)n1 + methane (C) = propane (CCC) + Cc1nccc(Cl)n1,4.3,1.9
CC(C)c1nccc(Cl)n1 + nitric acid (O[N+](=O)[O-]) = CC(C)c1ncc([N+](=O)[O-])c(Cl)n1 + water (O),-20.5,-19.2
CC(C)c1nccc(Cl)n1 + chlorine (ClCl) = CC(C)c1ncc(Cl)c(Cl)n1 + hydrogen chloride (Cl),-25.9,-25.3
CC(C)c1nccc(Cl)n1 + chlorine (ClCl) = CC(CCl)c1nccc(Cl)n1 + hydrogen chloride (Cl),-28.7,-28.0
CC(C)c1nccc(Cl)n1 + chlorine (ClCl) = CC(C)(Cl)c1nccc(Cl)n1 + hydrogen chloride (Cl),-29.6,-28.4
CC(C)c1nccc(Cl)n1 + nitric acid (O[N+](=O)[O-]) = CC(C)c1nc(Cl)cc([N+](=O)[O-])n1 + water (O),-25.9,-24.5
CC(C)c1nccc(Cl)n1 + methane (C) = ethane (CC) + CCc1nccc(Cl)n1,4.3,3.2
CC(C)c1nccc(Cl)n1 + chlorine (ClCl) = CC(C)c1nc(Cl)cc(Cl)n1 + hydrogen chloride (Cl),-30.3,-29.7